Geometry (calculated, isolated molecules, Å, at the energy minimum):

22
C5H14BOP
P -0.8554 -1.2945 0.0759
B 0.2769 -0.5373 -1.1475
H 0.0427 -0.7935 -2.2933
H 0.2879 2.1317 -1.9621
H 0.2147 -0.3630 2.0054
H -0.9283 -1.6204 2.4770
H -0.7251 3.3753 -0.1249
H 2.1653 0.5037 -1.4421
C -0.1520 -1.3591 1.7603
H -0.5235 -3.7086 -0.1752
O 0.1257 2.2533 1.3999
H 0.6615 -2.0792 1.8379
H 0.8354 2.8872 1.5196
C -0.3432 2.3676 0.0593
H -1.1797 1.6737 -0.0092
C -1.3319 -3.0041 -0.3634
H 1.6668 0.5196 0.2421
H -1.5807 -3.0273 -1.4227
H -2.2083 -3.3094 0.2043
C 0.7226 2.0206 -0.9653
H 1.5288 2.7574 -0.8940
C 1.2996 0.6062 -0.7820

Structure: CP(C)BCCCO

15
C3H9BClP
H -1.9535 1.6148 -0.1705
H -0.3167 0.1751 2.3171
H -0.8264 0.4365 -1.9565
H 0.9279 0.4352 -1.7224
C -1.4355 1.6402 0.7834
C 0.0326 -0.1843 -1.7080
C 1.3765 -1.7329 0.3448
H 1.3563 -2.0378 1.3895
Cl -0.0881 2.8370 0.6034
H 2.2096 -1.0492 0.1908
P -0.2270 -0.9494 -0.0633
H 0.1180 -0.9602 -2.4663
H 1.5238 -2.6198 -0.2684
B -0.6029 0.3609 1.1758
H -2.0943 2.0340 1.5505

Structure: CP(C)BCCl